Relaxed molecules: computed positions (Å); atoms in the order of the SMILES, hydrogens last

Positions:
F1 -2.572 1.372 -3.568
C2 -3.042 1.182 -2.332
F3 -3.205 2.395 -1.784
F4 -4.265 0.649 -2.449
C5 -2.138 0.320 -1.505
C6 -2.599 -0.151 -0.279
C7 -1.763 -0.918 0.519
C8 -0.466 -1.218 0.105
C9 0.422 -2.050 0.963
N10 0.551 -1.771 2.400
C11 1.695 -1.503 1.513
C12 2.108 -0.122 1.241
C13 3.263 0.412 0.767
C14 3.044 1.825 0.673
C15 1.778 2.038 1.103
O16 1.191 0.861 1.459
C17 -0.020 -0.748 -1.128
C18 -0.850 0.023 -1.933
H19 -3.604 0.079 0.046
H20 -2.117 -1.288 1.473
H21 0.409 -3.111 0.742
H22 0.102 -0.880 2.597
H23 2.524 -2.186 1.636
H24 4.156 -0.133 0.517
H25 3.736 2.576 0.338
H26 1.172 2.916 1.221
H27 0.989 -0.968 -1.450
H28 -0.498 0.394 -2.884

Bonds of each atom but hydrogen, with their lengths:
F1: C2 1.336
C2: F1 1.336, F3 1.341, F4 1.339, C5 1.498
F3: C2 1.341
F4: C2 1.339
C5: C2 1.498, C6 1.392, C18 1.389
C6: C5 1.392, C7 1.387, H19 1.081
C7: C6 1.387, C8 1.394, H20 1.083
C8: C7 1.394, C9 1.489, C17 1.393
C9: C8 1.489, N10 1.470, C11 1.491, H21 1.084
N10: C9 1.470, C11 1.472, H22 1.017
C11: C9 1.491, N10 1.472, C12 1.467, H23 1.081
C12: C11 1.467, C13 1.358, O16 1.362
C13: C12 1.358, C14 1.433, H24 1.076
C14: C13 1.433, C15 1.354, H25 1.075
C15: C14 1.354, O16 1.363, H26 1.073
O16: C12 1.362, C15 1.363
C17: C8 1.393, C18 1.390, H27 1.082
C18: C5 1.389, C17 1.390, H28 1.080

Aromatic bonds: C5:C6, C5:C18, C6:C7, C7:C8, C8:C17, C12:C13, C12:O16, C13:C14, C14:C15, C15:O16, C17:C18

SMILES: FC(F)(F)c1ccc([C@@H]2N[C@@H]2c2ccco2)cc1


Positions:
N1 0.309 2.167 2.438
C2 -0.073 1.591 1.176
O3 -1.026 2.366 0.440
C4 1.144 1.458 0.284
C5 0.834 0.842 -1.082
C6 0.245 -0.538 -0.966
C7 -1.115 -0.758 -1.179
C8 -1.665 -2.027 -1.029
C9 -0.860 -3.097 -0.658
C10 0.500 -2.892 -0.445
C11 1.044 -1.622 -0.599
H12 -0.461 2.173 3.094
H13 0.617 3.122 2.308
H14 -0.497 0.605 1.380
H15 -1.840 2.394 0.946
H16 1.876 0.850 0.816
H17 1.577 2.451 0.148
H18 1.759 0.797 -1.660
H19 0.143 1.490 -1.618
H20 -1.745 0.077 -1.459
H21 -2.722 -2.179 -1.200
H22 -1.285 -4.084 -0.540
H23 1.135 -3.719 -0.162
H24 2.103 -1.469 -0.433

Bonds of each atom but hydrogen, with their lengths:
N1: C2 1.439, H12 1.012, H13 1.012
C2: N1 1.439, O3 1.432, C4 1.515, H14 1.093
O3: C2 1.432, H15 0.959
C4: C2 1.515, C5 1.530, H16 1.090, H17 1.092
C5: C4 1.530, C6 1.505, H18 1.092, H19 1.088
C6: C5 1.505, C7 1.394, C11 1.396
C7: C6 1.394, C8 1.391, H20 1.083
C8: C7 1.391, C9 1.389, H21 1.081
C9: C8 1.389, C10 1.392, H22 1.081
C10: C9 1.392, C11 1.390, H23 1.080
C11: C6 1.396, C10 1.390, H24 1.083

Aromatic bonds: C6:C7, C6:C11, C7:C8, C8:C9, C9:C10, C10:C11

SMILES: N[C@@H](O)CCc1ccccc1